# Tautomers (computed, gas phase, 298.15 K, from a machine-learned potential, ±1.5 kJ/mol)

tautomer A	tautomer B	ΔH (A to B) (kJ/mol)	ΔG (A to B) (kJ/mol)
FC(F)CC(=S)S	FC(F)C=C(S)S	31.3	29.2
CNC(=O)CF	CN=C(O)CF	66.1	65.7
CNC(=O)CF	CNC(O)=CF	115.1	119.0
N#CCC(=S)OCF	N#CC=C(S)OCF	26.5	25.4
COC(=O)CCC(=O)O	COC(=O)CC=C(O)O	101.8	104.7
COC(=O)CCC(=O)O	COC(O)=CCC(=O)O	105.9	107.5
COC(=O)CCC(=O)O	COC(O)=CC=C(O)O	195.6	197.6
C=NC(=O)CCCO	C=NC(O)=CCCO	58.9	59.6
CC(=O)COCCl	CC(O)=COCCl	32.5	34.8
CC(=O)COCCl	C=C(O)COCCl	43.1	46.8
C#CCCC(=O)OOC	C#CCC=C(O)OOC	96.0	95.9
CC(CCC=O)[N+](=O)[O-]	CC(CC=CO)=[N+]([O-])O	66.1	66.6
CC(CCC=O)[N+](=O)[O-]	CC(CC=CO)[N+](=O)[O-]	34.0	37.3
CC(CCC=O)[N+](=O)[O-]	CC(CCC=O)=[N+]([O-])O	45.5	43.4
CSc1cc(F)n[nH]1	CSc1cc(F)[nH]n1	8.0	7.7
NC1=NNCC1	N=C1CCNN1	27.5	28.0
NC1=NNCC1	NC1=CCNN1	61.3	60.9
CN(C)CC=CO	CN(C)CCC=O	-12.2	-16.3
O=C(CS)OCCO	OCCOC(O)C=S	110.4	112.9
O=C(CS)OCCO	OCCOC(O)=CS	86.3	85.9